Reaction enthalpies from bond strengths (computed, isolated molecules, 298.15 K, bond dissociation enthalpies in kJ/mol, ±3 kJ/mol):

CCC(=C=O)CCCO + OO -> O=C=C(CCO)CCCO + O; broken C-H in CCC(=C=O)CCCO 424, O-O in OO 210; formed C-O in O=C=C(CCO)CCCO 396, H-O in O 496; ΔH 634 - 892 = -258 kJ/mol

COC(=O)c1cc(NC(C)=O)nc(Cl)n1 + [H][H] -> CC(=O)Nc1cc(C(=O)O)nc(Cl)n1 + C; broken O-C in COC(=O)c1cc(NC(C)=O)nc(Cl)n1 371, H-H in [H][H] 435; formed O-H in CC(=O)Nc1cc(C(=O)O)nc(Cl)n1 473, C-H in C 438; ΔH 806 - 911 = -105 kJ/mol

O=C(Cc1ccccc1)C(O)Cc1ccccc1 + Br -> Brc1ccccc1 + CC(O)C(=O)Cc1ccccc1; broken C-C in O=C(Cc1ccccc1)C(O)Cc1ccccc1 435, Br-H in Br 365; formed C-Br in Brc1ccccc1 343, C-H in CC(O)C(=O)Cc1ccccc1 427; ΔH 800 - 770 = 30 kJ/mol